Distorted molecules, calculated positions (Å) and forces (eV/Å, ±0.009). Atoms in the order of the SMILES, hydrogens last

O=C(C[SiH3])OP(=O)(O)O

Energy above the relaxed shape: 1.19 eV

atom x y z Fx Fy Fz
O1 -0.97 0.71 1.40 1.14 1.13 -0.68
C2 -0.69 0.08 0.40 -2.17 -2.14 -0.47
C3 -1.18 -1.36 0.27 2.15 0.35 3.10
Si4 0.34 -2.54 0.83 -1.90 0.30 -5.78
O5 -0.15 0.52 -0.78 0.17 0.91 1.64
P6 0.71 1.96 -0.69 3.80 -4.56 2.51
O7 2.00 1.72 -0.01 -1.36 0.35 -0.88
O8 0.72 2.32 -2.13 0.24 1.07 -3.88
O9 -0.22 2.96 -0.14 -3.54 1.90 3.24
H10 -1.98 -1.56 1.01 0.33 0.39 -0.41
H11 -1.49 -1.55 -0.69 -0.52 -0.66 -2.21
H12 0.71 -2.24 2.05 1.15 0.79 4.15
H13 -0.08 -3.89 0.52 -0.15 -0.46 0.41
H14 1.41 -2.27 -0.19 -0.06 0.03 0.47
H15 1.57 2.28 -2.57 0.19 -0.06 -0.09
H16 -0.63 2.59 0.71 0.55 0.65 -1.12

CC[C@H](N)C(=O)NCc1ccc(C#N)cc1

Energy above the relaxed shape: 8.47 eV

atom x y z Fx Fy Fz
C1 -2.73 -0.85 0.85 1.72 1.59 11.06
C2 -3.03 0.70 1.36 -4.02 -9.91 8.47
C3 -2.21 1.54 0.79 3.15 11.24 -2.04
N4 -2.45 1.86 -0.56 -2.17 -0.67 -3.78
C5 -0.73 1.45 1.03 -0.43 -2.08 4.08
O6 -0.40 1.02 2.20 0.49 1.32 -3.36
N7 0.02 1.78 -0.01 4.93 -1.21 2.75
C8 1.55 1.63 -0.04 -5.62 -7.97 10.83
C9 2.08 0.28 -0.34 -1.78 -3.03 0.03
C10 1.67 -0.99 0.41 -1.56 7.74 2.15
C11 1.95 -2.20 0.03 1.76 -6.52 0.43
C12 2.67 -2.42 -1.13 -2.33 7.36 -0.94
C13 3.02 -3.62 -1.61 -0.63 2.27 0.57
N14 3.37 -4.63 -1.92 1.82 -5.61 -1.85
C15 2.78 -1.14 -1.96 5.91 -9.06 -3.05
C16 2.74 0.10 -1.56 -3.00 -1.54 5.04
H17 -2.88 -0.92 -0.04 -2.35 -0.70 -10.55
H18 -1.60 -1.01 0.91 -1.58 -0.34 0.82
H19 -3.46 -1.59 1.39 1.95 1.25 -0.77
H20 -4.12 0.72 1.46 0.22 1.15 -0.96
H21 -2.78 0.66 2.63 -0.36 0.01 -3.57
H22 -2.48 2.77 1.19 1.07 -3.07 -0.04
H23 -2.58 0.94 -1.08 -0.16 1.78 0.41
H24 -3.33 2.46 -0.66 1.74 -1.64 -0.03
H25 -0.45 1.99 -0.81 -1.76 0.88 -2.97
H26 1.92 2.28 -0.54 4.50 8.21 -6.43
H27 1.88 1.73 1.11 -0.93 0.60 -2.24
H28 1.07 -0.87 1.37 0.83 0.25 -1.30
H29 1.81 -3.14 0.71 -0.18 2.01 -1.17
H30 3.59 -1.46 -2.85 -2.67 1.31 1.65
H31 2.96 0.81 -2.18 1.43 4.40 -3.25